## Calculated reaction thermochemistry (gas phase, 298.15 K, machine-learned potential, ±0.03 eV)

reaction: type | reaction enthalpy (eV)
- NC1CCC(C=O)C1 + ClCl (chlorine) → NC1(Cl)CCC(C=O)C1 + Cl (hydrogen chloride): chlorination of a saturated carbon | -1.566
- NC1CCC(C=O)C1 + CO (methanol) → COC(O)C1CCC(N)C1: addition of methanol to the carbonyl group | -0.468
- Cc1nc2ccc(Cl)cc2[nH]1 + ClCl (chlorine) → ClCc1nc2ccc(Cl)cc2[nH]1 + Cl (hydrogen chloride): chlorination of a saturated carbon | -1.116
- Cc1nc2ccc(Cl)cc2[nH]1 + O[N+](=O)[O-] (nitric acid) → Cc1nc2c([N+](=O)[O-])cc(Cl)cc2[nH]1 + O (water): nitration of the aromatic ring with nitric acid | -1.074
- NCCSC[N+](=O)[O-] + C (methane) → CCSC[N+](=O)[O-] + CN (methylamine): exchange of groups with methane | 0.253
- NCCSC[N+](=O)[O-] + 3 [H][H] (hydrogen) → NCCSCN + 2 O (water): reduction of the nitro group with hydrogen | -4.553